A distorted molecule: computed positions (Å) and forces (kJ/mol/Å, ±0.9); atoms in the order of the SMILES, hydrogens last

**NCSSCC(=O)O**

Energy above the relaxed shape: 237.2 kJ/mol

15
positions, forces
N 1.641 -0.260 -1.760 -123.9 34.3 6.3
C 0.188 0.036 -1.964 317.5 -46.9 -150.1
S -0.436 1.598 -1.372 -68.5 28.1 34.8
S 0.388 1.758 0.462 324.6 230.5 -199.2
C -0.526 0.924 1.541 -688.6 -238.8 100.8
C -0.564 -0.691 1.297 -709.6 611.0 931.0
O 0.299 -1.239 0.923 892.6 -616.3 -619.0
O -1.358 -1.315 2.355 -69.5 231.4 -150.1
H 2.209 0.528 -2.066 -6.5 -21.0 49.6
H 1.716 -0.452 -0.764 63.8 34.4 -20.0
H -0.229 -0.855 -1.587 -132.0 -56.1 38.7
H 0.128 0.078 -3.059 -74.1 6.5 25.5
H -1.665 1.215 1.366 192.5 -38.0 44.6
H -0.399 1.239 2.601 46.2 -74.5 -67.7
H -1.231 -2.251 2.319 35.5 -84.6 -25.2